Computed heats of reaction (gas phase, 298.15 K, ±0.8 kcal/mol):

reaction: reaction enthalpy (kcal/mol) | ΔG (kcal/mol)
- COC(=N)Cc1ccc(N)cc1 + O[N+](=O)[O-] (nitric acid) → COC(=N)Cc1ccc(N)cc1[N+](=O)[O-] + O (water): -27.8 | -25.8
- c1cnc(-c2ccncc2)nc1 + ClCl (chlorine) → Clc1ccnc(-c2ccncc2)n1 + Cl (hydrogen chloride): -30.7 | -30.5
- OCCC(Cl)CCO → C=CC(Cl)CCO + O (water): 9.8 | -2.5
- Nc1ccc2cc(CO)oc2c1 + ClCl (chlorine) → Nc1ccc2cc(CO)oc2c1Cl + Cl (hydrogen chloride): -28.9 | -28.2
- CSc1ccccc1F + ClCl (chlorine) → CSc1ccc(Cl)cc1F + Cl (hydrogen chloride): -28.6 | -28.1
- O=C(O)CC(=O)c1cccc(C(=O)O)c1 + ClCl (chlorine) → O=C(O)c1cccc(C(=O)C(Cl)C(=O)O)c1 + Cl (hydrogen chloride): -21.6 | -20.6